# Computed acidities (gas phase, 298.15 K, ±2 kJ/mol)

## CC(C)C1CCC(CN)C(Cl)C1

ion formed: atom | deprotonation enthalpy (kJ/mol)
- CC(C)C1CCC(C[NH-])C(Cl)C1: N | 1630.8

## CC(C)C1CCC(N)C(CN)C1

- CC(C)C1CCC([NH-])C(CN)C1: N | 1619.3
- CC(C)C1CCC(N)C(C[NH-])C1: N | 1631.4